# Electron affinities of radicals, computed (gas phase, 298.15 K, from a machine-learned potential, ±0.5 kcal/mol)

radical: anion, electron affinity (kcal/mol)
- CC(=O)N[C](O)C(=O)OCN: CC(=O)N[C-](O)C(=O)OCN, 28.6
- CC(=O)N[C](O)C(=O)OCS: CC(=O)N[C-](O)C(=O)OCS, 37.2
- CC(=O)NCOC(=O)[C](O)C(C)(C)C: CC(=O)NCOC(=O)[C-](O)C(C)(C)C, 38.3
- CC(=O)N[C](O)C(=O)OC[N+](=O)[O-]: CC(=O)N[C-](O)C(=O)OC[N+](=O)[O-], 44.7
- [CH2]C(=O)NC(O)C(=O)OCO: [CH2-]C(=O)NC(O)C(=O)OCO, 46.1
- CC(=O)N[C](O)C(=O)OCO: CC(=O)N[C-](O)C(=O)OCO, 47.1
- CC(=O)NCOC(=O)[C](O)Br: CC(=O)NCOC(=O)[C-](O)Br, 49.8
- [CH2]C(=O)NCOC(=O)C(O)C(C)(C)C: [CH2-]C(=O)NCOC(=O)C(O)C(C)(C)C, 50.4
- [CH2]C(=O)NCOC(=O)C(O)Br: [CH2-]C(=O)NCOC(=O)C(O)Br, 50.5
- [CH2]C(=O)NC(O)C(=O)OCN: [CH2-]C(=O)NC(O)C(=O)OCN, 51.8
- [CH2]C(=O)NC(O)C(=O)OCS: [CH2-]C(=O)NC(O)C(=O)OCS, 52.2
- [CH2]C(=O)NC(O)C(=O)OC[N+](=O)[O-]: [CH2-]C(=O)NC(O)C(=O)OC[N+](=O)[O-], 56.5
- CC(=O)NCOC(=O)C([O])C(C)(C)C: CC(=O)NCOC(=O)C([O-])C(C)(C)C, 60.6
- CC(=O)NC(O)C(=O)OC[S]: CC(=O)NC(O)C(=O)OC[S-], 66.2
- CC(=O)NC([O])C(=O)OCN: CC(=O)NC([O-])C(=O)OCN, 67.7
- CC(=O)NC([O])C(=O)OCO: CC(=O)NC([O-])C(=O)OCO, 72.6
- CC(=O)NC([O])C(=O)OCS: CC(=O)NC([O-])C(=O)OCS, 74.8
- CC(=O)[N]C(O)C(=O)OCN: CC(=O)[N-]C(O)C(=O)OCN, 75.1
- CC(=O)NC([O])C(=O)OC[N+](=O)[O-]: CC(=O)NC([O-])C(=O)OC[N+](=O)[O-], 76.7
- CC(=O)[N]COC(=O)C(O)C(C)(C)C: CC(=O)[N-]COC(=O)C(O)C(C)(C)C, 79.5
- CC(=O)[N]C(O)C(=O)OCS: CC(=O)[N-]C(O)C(=O)OCS, 79.5
- CC(=O)[N]COC(=O)C(O)Br: CC(=O)[N-]COC(=O)C(O)Br, 80.3
- CC(=O)[N]C(O)C(=O)OCO: CC(=O)[N-]C(O)C(=O)OCO, 81.5